**Enthalpies of homolysis, calculated (isolated molecules, 298.15 K, ±0.02 eV)**

O=[N+]([O-])c1cnc(O)cn1

bond	radicals formed	enthalpy of homolysis (eV)
C-O	O=[N+]([O-])c1cn[c]cn1 + [OH]	5.043
C-H	O=[N+]([O-])c1[c]nc(O)cn1 + [H]	4.801
O-H	[O]c1cnc([N+](=O)[O-])cn1 + [H]	4.317
C-H	O=[N+]([O-])c1cnc(O)[c]n1 + [H]	4.753
C-N	O=[N+][O-] + Oc1cn[c]cn1	2.897

O=[N+]([O-])c1cnc([N+](=O)[O-])cn1

bond	radicals formed	enthalpy of homolysis (eV)
C-H	O=[N+]([O-])c1[c]nc([N+](=O)[O-])cn1 + [H]	4.828
C-N	O=[N+][O-] + O=[N+]([O-])c1cn[c]cn1	2.714

O=[N+]([O-])c1cnccn1

bond	radicals formed	enthalpy of homolysis (eV)
C-H	O=[N+]([O-])c1[c]nccn1 + [H]	4.753
C-H	O=[N+]([O-])c1cn[c]cn1 + [H]	4.728
C-H	O=[N+]([O-])c1cnc[c]n1 + [H]	4.735
C-N	O=[N+][O-] + [c]1cnccn1	2.778

OCc1cnc(-c2ccccc2)cn1

bond	radicals formed	enthalpy of homolysis (eV)
C-O	[OH] + [CH2]c1cnc(-c2ccccc2)cn1	3.566
C-C	[CH2]O + [c]1cnc(-c2ccccc2)cn1	4.237
C-C	OCc1cn[c]cn1 + [c]1ccccc1	5.010
O-H	[O]Cc1cnc(-c2ccccc2)cn1 + [H]	4.613
C-H	O[CH]c1cnc(-c2ccccc2)cn1 + [H]	3.375
C-H	OCc1[c]nc(-c2ccccc2)cn1 + [H]	4.622
C-H	OCc1cnc(-c2[c]cccc2)cn1 + [H]	4.837
C-H	OCc1cnc(-c2c[c]ccc2)cn1 + [H]	4.889
C-H	OCc1cnc(-c2cc[c]cc2)cn1 + [H]	4.900
C-H	OCc1cnc(-c2ccccc2)[c]n1 + [H]	4.615

OCc1cnc(Br)cn1

bond	radicals formed	enthalpy of homolysis (eV)
C-O	[OH] + [CH2]c1cnc(Br)cn1	3.581
C-C	[CH2]O + Brc1cn[c]cn1	4.244
C-Br	OCc1cn[c]cn1 + [Br]	3.365
O-H	[O]Cc1cnc(Br)cn1 + [H]	4.599
C-H	O[CH]c1cnc(Br)cn1 + [H]	3.400
C-H	OCc1[c]nc(Br)cn1 + [H]	4.682
C-H	OCc1cnc(Br)[c]n1 + [H]	4.748

OCc1cnc(C2CC2)cn1

bond	radicals formed	enthalpy of homolysis (eV)
C-O	[OH] + [CH2]c1cnc(C2CC2)cn1	3.593
C-C	[CH2]O + [c]1cnc(C2CC2)cn1	4.231
C-C	OCc1cn[c]cn1 + [CH]1CC1	4.873
O-H	[O]Cc1cnc(C2CC2)cn1 + [H]	4.607
C-H	O[CH]c1cnc(C2CC2)cn1 + [H]	3.416
C-H	OCc1[c]nc(C2CC2)cn1 + [H]	4.623
C-H	OCc1cnc([C]2CC2)cn1 + [H]	4.373
C-H	OCc1cnc(C2[CH]C2)cn1 + [H]	4.787
C-H	OCc1cnc(C2CC2)[c]n1 + [H]	4.676

OCc1cnc(Cc2ccccc2)cn1

bond	radicals formed	enthalpy of homolysis (eV)
C-O	[OH] + [CH2]c1cnc(Cc2ccccc2)cn1	3.608
C-C	[CH2]O + [c]1cnc(Cc2ccccc2)cn1	4.224
C-C	OCc1cn[c]cn1 + [CH2]c1ccccc1	3.850
C-C	[CH2]c1cnc(CO)cn1 + [c]1ccccc1	3.970
O-H	[O]Cc1cnc(Cc2ccccc2)cn1 + [H]	4.612
C-H	O[CH]c1cnc(Cc2ccccc2)cn1 + [H]	3.422
C-H	OCc1[c]nc(Cc2ccccc2)cn1 + [H]	4.631
C-H	OCc1cnc([CH]c2ccccc2)cn1 + [H]	3.535
C-H	OCc1cnc(Cc2[c]cccc2)cn1 + [H]	4.878
C-H	OCc1cnc(Cc2c[c]ccc2)cn1 + [H]	4.881
C-H	OCc1cnc(Cc2cc[c]cc2)cn1 + [H]	4.897
C-H	OCc1cnc(Cc2ccccc2)[c]n1 + [H]	4.680

OCc1cnc(Cl)cn1

bond	radicals formed	enthalpy of homolysis (eV)
C-O	[OH] + [CH2]c1cnc(Cl)cn1	3.580
C-C	[CH2]O + Clc1cn[c]cn1	4.251
C-Cl	OCc1cn[c]cn1 + [Cl]	4.025
O-H	[O]Cc1cnc(Cl)cn1 + [H]	4.598
C-H	O[CH]c1cnc(Cl)cn1 + [H]	3.402
C-H	OCc1[c]nc(Cl)cn1 + [H]	4.683
C-H	OCc1cnc(Cl)[c]n1 + [H]	4.745